Bonds broken and formed (calculated, isolated molecules, 298.15 K, bond dissociation enthalpies in kcal/mol, machine-learned potential, ±0.5 kcal/mol):

COC(C)(O)C(F)(F)F + CCl (chloromethane) → C (methane) + COC(O)(CCl)C(F)(F)F: ΔH -0.5 kcal/mol
  broken: H-C in COC(C)(O)C(F)(F)F 103.9, C-Cl in CCl (chloromethane) 83.6
  formed: H-C in C (methane) 104.7, C-Cl in COC(O)(CCl)C(F)(F)F 83.3

CC(C)=N + N (ammonia) → CC(=N)CN + [H][H] (hydrogen): ΔH 18.6 kcal/mol
  broken: C-H in CC(C)=N 93.5, N-H in N (ammonia) 107.2
  formed: C-N in CC(=N)CN 78.0, H-H in [H][H] (hydrogen) 104.1